Geometry (computed, gas phase, Å, at the energy minimum)

32
C9H11N7O4S
C 0.4992 -0.4342 -1.8302
H -0.2767 -2.3053 -1.2047
S -2.7161 2.5730 2.3441
C -0.0983 2.0952 1.5938
C -1.3860 1.5380 2.1253
N -2.9671 0.1953 2.8638
H -0.2886 -3.7213 1.2700
N 1.2964 0.4102 2.6627
H -0.3898 -1.3633 2.1185
N -1.6837 0.3035 2.4463
O -0.1120 3.2504 1.2277
H 2.9675 1.6007 0.6746
O -1.2465 -2.3257 -3.2277
H 1.8753 -0.3977 2.4701
C -0.7757 -1.3608 -3.7755
C 0.8137 0.2826 0.2944
N 2.2649 2.0800 1.2216
H 0.4976 0.3536 -3.7986
N 0.1973 -1.4535 -0.9535
C 0.4481 -0.6149 -3.3094
H 1.7854 0.9791 3.3420
N -3.6350 1.2923 2.8750
H 1.3010 -1.2026 -3.6645
C 1.1353 1.1927 1.4526
C 0.8894 0.6466 -1.0892
O -0.7504 -2.9330 0.9768
C 0.3551 -1.0225 0.3231
N 0.1232 -1.8843 1.4087
O -1.2768 -0.8583 -4.9155
H 1.2117 1.5967 -1.4826
H 1.9691 2.9056 0.7156
H -2.0273 -1.4178 -5.1553
SMILES: NC(N)(C(=O)c1nnns1)c1cc(CC(=O)O)[nH]c1NO

40
C12H23N3OS
H 3.2285 -2.2304 0.1895
H -2.5289 -0.5125 1.7786
H 2.7560 0.6093 -2.4775
H 1.4324 2.6399 -2.0000
H -0.9365 2.6680 -1.7673
H -0.5936 2.0033 -3.3546
C -1.2195 0.2130 -0.4443
H 2.2810 -3.1123 1.3869
H 0.7324 0.2172 3.3952
C 0.9577 1.6616 -1.8871
H 2.0932 1.1597 -0.1174
C 2.2474 -2.3079 0.6518
C 0.4798 0.6725 2.4398
H -2.7003 -3.2544 0.8036
C 1.9653 -1.0210 1.3918
C 0.2541 0.0118 -0.0706
C 1.7125 0.6856 -2.7846
H -3.3160 -2.6561 2.2058
H 1.2859 -0.3165 -2.7573
C -2.1638 -1.3431 1.1717
S -0.5436 -1.8386 1.8767
H 0.6564 2.1138 0.1843
H -0.9851 -0.3014 -2.5008
H -1.6254 1.0518 0.1389
C 0.5368 -0.4427 1.3887
H 1.2645 1.3992 2.2256
H 1.4868 -2.5641 -0.0787
O 2.8580 -0.4496 1.9797
C -1.3219 0.5634 -1.9246
H 0.5961 -0.8003 -0.7173
N -3.0941 -2.4327 1.2457
C 1.0471 1.2807 -0.4081
N -0.8492 1.2765 2.5623
H -2.3734 0.7197 -2.1790
C -0.5121 1.8025 -2.2847
N -1.9861 -1.0050 -0.2181
H -2.9138 -0.9065 -0.6181
H -0.9476 1.6790 3.4841
H -0.9513 2.0432 1.9100
H 1.6905 1.0232 -3.8209
SMILES: CC(=O)[C@]1(CN)S[C@H](N)N[C@@H]2CC[C@H](C)C[C@H]21

40
C12H23N3OS
H -2.7945 -1.4747 -0.1345
H 0.1652 0.8543 -1.3407
H -2.3637 -3.0211 -2.7448
C 2.9614 0.3165 -1.6056
C -1.3485 -1.4062 -1.7142
H -2.3064 1.2011 -1.5239
C 2.5340 -0.1922 -0.2521
C -1.5060 -2.8719 -2.0883
H -3.4617 -0.9758 -1.6845
H -1.6587 -3.4761 -1.1926
H -1.0826 1.8921 0.4052
N 2.9989 2.1795 1.0635
H -0.2269 -1.8085 0.0802
N -0.8842 -0.0933 3.7975
C 1.3355 0.5042 0.4084
H -0.2594 0.1660 4.5489
H -1.1982 -0.8261 -2.6339
O 3.1178 -1.0975 0.2955
H -0.6184 -3.2478 -2.5976
H 3.5129 1.2446 -1.4547
C -1.2067 0.8075 0.2658
H -2.3298 0.4060 1.9218
C 0.0546 0.2629 -0.4232
C -2.5981 -0.8718 -1.0242
H 0.8782 2.5048 1.0833
H 3.6161 -0.4175 -2.0654
H -0.8922 -1.1042 3.7289
C -0.4385 0.4657 2.5486
H 0.7628 -1.5585 -1.3465
H -3.3153 0.9566 -0.1099
H 2.1127 0.5221 -2.2558
N -1.4242 0.1440 1.5466
H -0.3158 1.5474 2.6906
C -2.4249 0.5883 -0.6260
S 1.1807 -0.2428 2.0701
H 3.2010 3.1607 1.1965
C 1.6621 2.0012 0.5113
H 1.6451 2.4262 -0.4960
H 3.0430 1.7356 1.9739
C -0.1272 -1.2014 -0.8218
SMILES: CC(=O)[C@]1(CN)S[C@H](N)N[C@@H]2CC[C@H](C)C[C@@H]21

40
C12H23N3OS
C 0.5561 2.5892 -2.2431
C 0.9305 -0.9981 0.4731
H -2.9734 -1.1030 3.2515
H 2.6843 0.0740 1.1295
H -0.0626 -3.7918 1.1979
H -1.9911 3.1331 -1.4958
H 1.0498 -4.4573 -0.0152
S 0.3889 -0.9928 2.2097
H 1.6353 2.7485 -2.2266
C 2.4761 -0.8114 0.5308
H 1.7330 1.6399 -0.0078
H -1.5392 -1.0439 -0.6931
C -1.4130 -0.9869 1.9564
H -1.6978 -1.9663 1.5472
C -1.2882 -0.0490 -0.2991
C 0.7204 -2.3703 -0.1849
H -3.0356 0.8974 -1.1190
N -1.9899 -0.8703 3.2679
H 2.9069 -1.6565 1.0700
N 3.1514 -0.6846 -0.7451
H 0.3711 1.6892 1.0987
C 0.8632 -3.6182 0.6487
H 2.9443 -1.4697 -1.3492
H 0.2205 3.5623 -0.3848
H 1.6503 -3.5251 1.3934
H 2.8430 0.1453 -1.2336
O 0.5100 -2.4465 -1.3787
H -1.8891 0.0817 3.5969
C -1.5300 2.4182 -0.8108
H 0.1103 3.3883 -2.8360
H -2.7943 0.1535 1.0527
H -1.6831 0.7851 -2.2232
C -0.0100 2.5887 -0.8253
C -1.9489 0.9999 -1.1863
H 0.3686 1.6508 -2.7646
C 0.6488 1.5226 0.0573
N -1.7800 0.1037 1.0740
C 0.2385 0.1047 -0.3430
H 0.5243 -0.0776 -1.3811
H -1.8996 2.6434 0.1908
SMILES: CC(=O)[C@]1(CN)S[C@@H](N)N[C@H]2CC[C@H](C)C[C@H]21

26
C9H11NO3SSi
C 0.2340 -1.3072 -0.1054
C -0.9992 -1.8221 0.5820
S -0.6240 0.0273 2.8792
H -3.7533 0.7780 1.2500
H -0.9892 3.1530 1.1077
H 1.1720 0.4269 -2.8809
H -0.8676 -0.4119 -1.7161
O 4.7665 -0.1221 -1.5779
C 1.4962 -1.5406 0.4333
C 2.4827 -0.3805 -1.3981
H 3.6236 -1.2472 0.1863
C 2.6361 -1.0832 -0.2143
H -1.5105 -2.5559 -0.0369
O 3.5196 0.7445 -3.1222
H -3.0067 1.5858 2.6535
H -1.9460 2.0353 -0.8017
C 1.2396 -0.1251 -1.9571
Si -2.2183 2.5692 0.5460
H -0.7563 -2.2549 1.5502
C 0.1134 -0.6000 -1.3020
H 1.5862 -2.0641 1.3748
O -1.9737 -0.7800 0.7513
C -2.8243 1.1719 1.6645
H -3.2774 3.5920 0.4650
N 3.6815 0.1189 -2.0851
C -1.8049 0.0920 1.7541
SMILES: O=[N+]([O-])c1ccc(COC(=S)C[SiH3])cc1